**Enthalpies of isomers (computed, isolated molecules, 298.15 K)**

C6H14NO2P (±0.8 kJ/mol)

isomer,ΔH relative to the lowest isomer listed (kJ/mol)
CO/C(CO)=N/CP(C)C,0
CO/C(CO)=N\CP(C)C,5

C11H11N2O2P (±3 kJ/mol)

isomer,ΔH relative to the lowest isomer listed (kJ/mol)
CP(C)c1cccc2c(C(=O)O)cnnc12,0
CP(C)c1cc2c(cn1)C[C@]2(C#N)C(=O)O,71
CP(C)c1c([N+](=O)[O-])ccc2cnccc12,234